# Vibrations of FC(F)(F)O/C=C\C=C\[SiH3], C5H7F3OSi, calculated (gas phase, harmonic)

Harmonic vibrations (cm^-1): 12, 62, 76, 91, 160, 168, 172, 235, 342, 419, 449, 469, 552, 617, 623, 656, 662, 743, 754, 825, 849, 909, 931, 947, 955, 975, 1025, 1063, 1142, 1213, 1228, 1276, 1283, 1324, 1335, 1433, 1627, 1710, 2246, 2250, 2257, 3120, 3162, 3194, 3232
Zero-point energy: 69.7 kcal/mol
Entropy at 298.15 K (vibrations below 60 cm^-1 counted as 60): 442.5 J/(mol K)
Rotational constants (GHz): 2.890, 0.367, 0.346